## Geometry (computed, isolated molecules, Å, at the energy minimum)

### CC(=O)N/N=C/C=C/C(C)(C)C, C9H16N2O

Rotational constants (GHz): 2.898, 0.266, 0.258

28
CC(=O)N/N=C/C=C/C(C)(C)C C9H16N2O
H -0.616 3.893 -0.366
H -0.339 0.464 0.892
C -1.034 2.267 -2.510
H 2.087 2.624 -1.073
H 0.553 0.073 -2.015
H 0.339 -2.680 3.855
H -2.002 1.866 -2.206
C 1.331 2.705 -1.853
H 1.702 2.193 -2.742
C 0.205 0.634 -1.150
H 0.239 2.749 0.670
O 0.355 -5.365 2.289
H 1.201 3.760 -2.099
C 0.006 -0.033 -0.005
C -0.000 2.104 -1.391
N 0.292 -3.400 1.221
C -0.482 2.834 -0.143
C -0.362 -3.462 3.574
H 0.617 -3.873 0.387
N 0.044 -2.065 1.216
H -1.438 2.440 0.202
H -1.319 -2.982 3.384
C 0.119 -4.175 2.342
H 0.591 -1.992 -0.784
H -0.454 -4.193 4.369
H -1.160 3.322 -2.755
C 0.242 -1.456 0.103
H -0.717 1.745 -3.413

### CC(=O)N/N=C/C=C\C(C)(C)C, C9H16N2O

Rotational constants (GHz): 2.573, 0.313, 0.298

28
CC(=O)N/N=C/C=C\C(C)(C)C C9H16N2O
H -0.593 3.454 0.474
H 3.182 -4.883 1.385
H -3.046 0.738 -0.317
C -0.140 2.610 -0.048
O 2.462 -3.324 3.230
C 2.203 -3.145 2.057
H 1.753 -4.437 0.414
C 2.624 -4.063 0.947
H -1.220 3.171 -2.484
H 0.387 2.005 0.688
C -1.221 1.815 -0.787
H -2.711 2.240 -2.310
H -2.382 3.593 -1.223
H 0.175 -0.069 1.013
N 1.475 -2.038 1.689
C -1.926 2.762 -1.761
C -0.615 0.683 -1.593
H 1.189 -1.414 2.433
C 0.471 -0.710 0.184
H 0.449 -1.088 -1.913
C -2.264 1.290 0.205
H -0.784 0.740 -2.663
C 0.098 -0.378 -1.175
H 0.598 2.999 -0.749
N 1.156 -1.778 0.397
H 3.236 -3.527 0.225
H -1.828 0.626 0.949
H -2.729 2.125 0.731

### CC(=O)N/N=C\C=C/C(C)(C)C, C9H16N2O

Rotational constants (GHz): 2.599, 0.325, 0.312

28
CC(=O)N/N=C\C=C/C(C)(C)C C9H16N2O
H -3.098 -3.460 -0.956
H 3.428 1.936 2.027
H 0.526 2.923 1.815
H 3.645 1.491 0.332
H -4.216 -2.137 -1.198
H 1.176 1.876 3.081
C 1.626 1.201 1.076
C -2.584 -2.176 -2.582
N -1.742 -1.286 -1.953
H -0.997 -0.219 0.989
H 2.406 -0.255 2.465
C 1.017 1.275 -0.309
H 2.542 -0.743 0.772
H 1.523 1.947 -0.995
H 2.812 2.992 0.753
N -1.760 -1.125 -0.606
C 1.899 -0.245 1.499
C -3.598 -2.865 -1.717
O -2.475 -2.350 -3.779
C -0.053 0.631 -0.807
H -0.256 1.387 2.175
H -1.019 -0.882 -2.532
C -0.947 -0.267 -0.089
H -0.303 0.843 -1.841
H -4.205 -3.498 -2.354
H 0.986 -0.829 1.594
C 2.959 1.951 1.044
C 0.708 1.886 2.095

### CC(=O)N/N=C\C=C\C(C)(C)C, C9H16N2O

Rotational constants (GHz): 2.343, 0.310, 0.291

28
CC(=O)N/N=C\C=C\C(C)(C)C C9H16N2O
H 2.204 -0.777 1.175
H -0.915 0.750 -6.075
H 1.022 -2.095 1.195
C 0.430 -0.356 2.357
H -1.122 1.020 1.639
C -0.358 0.334 1.280
N -0.167 0.118 -2.889
N -1.060 0.920 -2.255
H -1.801 1.599 -0.534
C 1.479 -1.307 1.794
C 1.117 0.717 3.208
H 0.536 -0.483 -0.428
H -1.044 -1.924 2.667
H -0.019 -1.600 4.071
C -1.062 0.936 -0.968
H 1.643 0.253 4.043
C -0.550 -1.138 3.238
H -0.949 1.953 -4.756
C -1.084 0.906 -5.016
H -2.105 0.640 -4.750
H 0.493 -0.462 -2.391
H 1.840 1.279 2.615
H 0.389 1.420 3.614
O 0.706 -0.683 -4.787
C -0.217 0.193 -0.046
H 2.022 -1.781 2.612
H -1.317 -0.480 3.648
C -0.109 0.049 -4.262

### CC(=O)N/N=C/C=C\C(F)F, C6H8F2N2O

Rotational constants (GHz): 3.488, 0.353, 0.327

19
CC(=O)N/N=C/C=C\C(F)F C6H8F2N2O
C 1.756 2.578 -0.132
C -1.053 -3.480 -0.356
H 1.107 4.474 0.504
N 0.206 0.773 0.074
C 0.697 3.473 0.441
F 0.254 -3.259 -0.654
H -1.960 -0.267 0.674
C -1.743 -2.271 0.174
N 1.418 1.249 -0.280
H -1.530 -3.877 -1.253
F -1.084 -4.462 0.586
H 2.128 0.639 -0.669
H -0.189 3.464 -0.190
O 2.861 2.949 -0.466
C -1.290 -1.012 0.264
H 0.772 -1.129 -0.535
C 0.006 -0.485 -0.115
H 0.394 3.123 1.425
H -2.751 -2.481 0.508

### CC(=O)N/N=C\C=C/C(N)=O, C6H9N3O2

Rotational constants (GHz): 4.062, 0.375, 0.346

20
CC(=O)N/N=C\C=C/C(N)=O C6H9N3O2
C 1.108 -0.805 2.908
N -0.736 -0.386 -1.012
H 1.847 -1.463 4.687
H 1.475 1.332 2.551
N 1.742 -0.654 4.102
H -2.012 -0.022 -4.603
C 0.410 0.580 0.924
H -2.645 -0.347 -2.965
O -0.497 1.783 -3.710
O 0.665 -1.879 2.545
C -0.857 0.823 -3.061
H 0.220 1.409 -1.445
H 0.433 1.572 0.489
C 1.015 0.452 2.119
C -1.751 -0.264 -3.579
H 2.118 0.223 4.402
H -1.241 -1.225 -3.531
C -0.313 -0.459 0.206
H -0.546 -1.375 0.724
N -0.435 0.704 -1.752